**Vibrations (calculated, gas phase, harmonic)**

C#C[C@H]1CSC[C@](COC)([C@H](C#C)CO)[C@H]1S, C13H18O2S2

Harmonic vibrations (cm^-1): 49, 56, 71, 82, 96, 111, 121, 132, 142, 146, 189, 194, 219, 223, 239, 263, 279, 285, 297, 318, 325, 357, 375, 390, 401, 468, 508, 532, 570, 602, 636, 638, 649, 657, 658, 736, 758, 790, 815, 826, 870, 910, 942, 954, 977, 1006, 1027, 1040, 1089, 1092, 1100, 1113, 1139, 1163, 1172, 1189, 1198, 1212, 1236, 1245, 1259, 1282, 1293, 1306, 1321, 1337, 1345, 1370, 1382, 1393, 1420, 1428, 1463, 1471, 1482, 1501, 1511, 1516, 1536, 2168, 2172, 2702, 2981, 2996, 3013, 3015, 3022, 3051, 3054, 3055, 3071, 3106, 3120, 3122, 3129, 3146, 3460, 3464, 3836
Zero-point energy: 743 kJ/mol
Entropy at 298.15 K (vibrations below 60 cm^-1 counted as 60): 593.6 J/(mol K)
Rotational constants (GHz): 0.459, 0.336, 0.292

C#C[C@H]1CSC[C@](COC)([C@H](C#C)CO)[C@@H]1S, C13H18O2S2

Harmonic vibrations (cm^-1): 41, 58, 71, 91, 97, 117, 120, 132, 159, 182, 199, 206, 229, 244, 255, 268, 296, 300, 313, 334, 364, 366, 379, 392, 423, 524, 558, 584, 638, 641, 657, 658, 660, 683, 703, 707, 760, 778, 798, 824, 853, 898, 903, 926, 958, 985, 995, 1041, 1055, 1077, 1104, 1126, 1141, 1142, 1172, 1191, 1213, 1231, 1239, 1242, 1267, 1291, 1292, 1302, 1318, 1334, 1345, 1359, 1376, 1411, 1447, 1460, 1471, 1474, 1488, 1500, 1507, 1508, 1524, 2166, 2167, 2705, 3011, 3015, 3022, 3038, 3040, 3045, 3052, 3075, 3078, 3096, 3118, 3132, 3140, 3145, 3458, 3461, 3692
Zero-point energy: 746 kJ/mol
Entropy at 298.15 K (vibrations below 60 cm^-1 counted as 60): 581.3 J/(mol K)
Rotational constants (GHz): 0.467, 0.374, 0.294

C#C[C@H]1CSC[C@H](NS(=O)(=O)[C@H]2CC[C@@H]3O[C@@H]3C2)C1, C13H19NO3S2

Harmonic vibrations (cm^-1): 14, 27, 35, 47, 73, 108, 114, 149, 181, 196, 214, 232, 249, 269, 297, 307, 337, 340, 359, 382, 386, 433, 450, 515, 520, 541, 566, 589, 619, 646, 648, 661, 678, 716, 730, 784, 794, 810, 820, 862, 874, 885, 888, 912, 954, 962, 983, 993, 1015, 1061, 1061, 1071, 1076, 1087, 1104, 1118, 1146, 1163, 1171, 1177, 1205, 1220, 1222, 1238, 1261, 1272, 1280, 1281, 1303, 1322, 1337, 1342, 1355, 1362, 1372, 1379, 1381, 1388, 1399, 1404, 1452, 1465, 1467, 1484, 1493, 1494, 1499, 1508, 2173, 3018, 3020, 3031, 3037, 3039, 3045, 3070, 3074, 3078, 3089, 3098, 3114, 3117, 3123, 3125, 3147, 3158, 3460, 3565
Zero-point energy: 820 kJ/mol
Entropy at 298.15 K (vibrations below 60 cm^-1 counted as 60): 580.2 J/(mol K)
Rotational constants (GHz): 0.591, 0.178, 0.159

C#C[C@H]1CSC[C@H](NS(=O)(=O)[C@@H]2CC[C@@H]3O[C@H]3C2)C1, C13H19NO3S2

Harmonic vibrations (cm^-1): 18, 28, 43, 68, 83, 108, 114, 150, 186, 196, 214, 241, 253, 269, 296, 319, 338, 345, 352, 377, 428, 433, 448, 459, 488, 501, 522, 561, 577, 606, 647, 661, 678, 719, 745, 781, 791, 810, 833, 862, 871, 879, 894, 916, 933, 962, 963, 970, 992, 1031, 1061, 1066, 1087, 1091, 1104, 1118, 1120, 1158, 1163, 1180, 1185, 1215, 1222, 1238, 1244, 1261, 1265, 1281, 1296, 1314, 1322, 1324, 1338, 1346, 1355, 1361, 1364, 1386, 1399, 1403, 1453, 1465, 1467, 1485, 1490, 1494, 1499, 1510, 2173, 3020, 3022, 3033, 3046, 3054, 3065, 3072, 3075, 3078, 3097, 3102, 3118, 3121, 3121, 3126, 3136, 3143, 3461, 3568
Zero-point energy: 818 kJ/mol
Entropy at 298.15 K (vibrations below 60 cm^-1 counted as 60): 579.7 J/(mol K)
Rotational constants (GHz): 0.575, 0.176, 0.156